Computed vibrations (gas phase, harmonic):

CS(=O)(=O)c1ncc(C=O)cn1, C6H6N2O3S

Vibrational wavenumbers, cm⁻¹: 28, 61, 120, 130, 210, 213, 223, 266, 319, 330, 363, 395, 470, 512, 515, 571, 644, 720, 784, 800, 865, 952, 978, 978, 1008, 1028, 1055, 1171, 1210, 1226, 1257, 1288, 1358, 1391, 1391, 1437, 1441, 1454, 1458, 1600, 1627, 1763, 2954, 3070, 3168, 3174, 3196, 3199
Zero-point energy: 77.7 kcal/mol
Entropy at 298.15 K (vibrations below 60 cm^-1 counted as 60): 436.8 J/(mol K)
Rotational constants (GHz): 2.485, 0.440, 0.404

CC(=O)Nc1nc(C(C)=O)cc(S(C)(=O)=O)n1, C9H11N3O4S

Vibrational wavenumbers, cm⁻¹: 22, 36, 41, 61, 87, 106, 119, 140, 154, 192, 205, 214, 222, 247, 278, 287, 329, 357, 382, 426, 468, 495, 502, 541, 563, 575, 618, 650, 690, 705, 734, 778, 807, 832, 854, 914, 971, 976, 981, 995, 1032, 1046, 1047, 1066, 1107, 1182, 1195, 1241, 1314, 1347, 1350, 1357, 1390, 1405, 1416, 1454, 1456, 1464, 1466, 1474, 1476, 1484, 1540, 1610, 1618, 1769, 1775, 3058, 3063, 3068, 3130, 3144, 3168, 3175, 3179, 3185, 3248, 3600
Zero-point energy: 129.6 kcal/mol
Entropy at 298.15 K (vibrations below 60 cm^-1 counted as 60): 561.7 J/(mol K)
Rotational constants (GHz): 0.403, 0.392, 0.208

CCc1cc(C(C)(C)C)on1, C9H15NO

Vibrational wavenumbers, cm⁻¹: 33, 58, 98, 146, 178, 221, 226, 276, 284, 292, 325, 329, 365, 393, 461, 488, 564, 666, 707, 734, 794, 809, 844, 935, 952, 960, 969, 976, 1000, 1021, 1053, 1057, 1085, 1104, 1128, 1231, 1250, 1266, 1287, 1326, 1356, 1400, 1402, 1416, 1430, 1464, 1485, 1490, 1495, 1496, 1507, 1509, 1510, 1511, 1520, 1544, 1643, 3034, 3034, 3038, 3044, 3052, 3103, 3111, 3112, 3115, 3117, 3125, 3126, 3129, 3130, 3274
Zero-point energy: 142.4 kcal/mol
Entropy at 298.15 K (vibrations below 60 cm^-1 counted as 60): 446.8 J/(mol K)
Rotational constants (GHz): 2.363, 0.619, 0.568

COC(=O)C=C=CCN, C6H9NO2

Vibrational wavenumbers, cm⁻¹: 44, 58, 83, 130, 161, 169, 232, 285, 304, 380, 389, 493, 642, 687, 716, 806, 850, 875, 885, 920, 924, 1073, 1099, 1154, 1186, 1187, 1220, 1270, 1306, 1364, 1395, 1436, 1480, 1490, 1496, 1509, 1670, 1777, 2018, 3044, 3065, 3082, 3146, 3147, 3178, 3191, 3500, 3582
Zero-point energy: 91.6 kcal/mol
Entropy at 298.15 K (vibrations below 60 cm^-1 counted as 60): 420.7 J/(mol K)
Rotational constants (GHz): 3.047, 0.814, 0.746